Conformers, computed (isolated molecules, atoms numbered as in the SMILES, hydrogens last, ±0.004 eV)

**O=C(O)C/C=C\OCCF**

conformer: shape, relative energy (eV)
1: O1-C2-O3-H11 0°; O1-C2-C4-C5 10°; C2-C4-C5-C6 144°; C5-C6-O7-C8 -169°; C6-O7-C8-C9 82°, 0.000
2: O1-C2-O3-H11 0°; O1-C2-C4-C5 -8°; C2-C4-C5-C6 -145°; C5-C6-O7-C8 165°; C6-O7-C8-C9 172°, 0.005
3: O1-C2-O3-H11 1°; O1-C2-C4-C5 8°; C2-C4-C5-C6 139°; C5-C6-O7-C8 -162°; C6-O7-C8-C9 79°, 0.026
4: O1-C2-O3-H11 -8°; O1-C2-C4-C5 132°; C2-C4-C5-C6 -37°; C5-C6-O7-C8 149°; C6-O7-C8-C9 -78°, 0.027
5: O1-C2-O3-H11 0°; O1-C2-C4-C5 -7°; C2-C4-C5-C6 -141°; C5-C6-O7-C8 -172°; C6-O7-C8-C9 81°, 0.036

**Cc1ccc2c([N+](=O)[O-])c(S(N)(=O)=O)[nH]c2c1**

1: C5-C6-N7-O8 -171°; C6-C10-S11-N12 -60°; C10-S11-N12-H23 62°; hydrogen bond N12-H···O8 2.12 Å, 0.000
2: C5-C6-N7-O8 -6°; C6-C10-S11-N12 63°; C10-S11-N12-H23 -92°, 0.063
3: C5-C6-N7-O8 -179°; C6-C10-S11-N12 179°; C10-S11-N12-H23 118°, 0.279

**NC[C@@H](CF)[C@@H]1CO1**

1: H9-N1-C2-C3 -78°; N1-C2-C3-C4 -64°; C2-C3-C4-F5 -174°; C2-C3-C6-C7 138°, 0.000
2: H9-N1-C2-C3 158°; N1-C2-C3-C4 55°; C2-C3-C4-F5 57°; C2-C3-C6-C7 141°, 0.002
3: H9-N1-C2-C3 56°; N1-C2-C3-C4 174°; C2-C3-C4-F5 63°; C2-C3-C6-C7 150°, 0.028
4: H9-N1-C2-C3 -65°; N1-C2-C3-C4 62°; C2-C3-C4-F5 60°; C2-C3-C6-C7 143°, 0.034
5: H9-N1-C2-C3 78°; N1-C2-C3-C4 -56°; C2-C3-C4-F5 -57°; C2-C3-C6-C7 19°; hydrogen bond N1-H···O8 2.23 Å, 0.042

**NC[C@@H](CF)[C@H]1CO1**

1: H9-N1-C2-C3 -81°; N1-C2-C3-C4 55°; C2-C3-C4-F5 55°; C2-C3-C6-C7 93°, 0.000
2: H9-N1-C2-C3 -174°; N1-C2-C3-C4 172°; C2-C3-C4-F5 61°; C2-C3-C6-C7 95°, 0.007
3: H9-N1-C2-C3 -170°; N1-C2-C3-C4 65°; C2-C3-C4-F5 -164°; C2-C3-C6-C7 -139°, 0.008
4: H9-N1-C2-C3 66°; N1-C2-C3-C4 -76°; C2-C3-C4-F5 60°; C2-C3-C6-C7 91°, 0.021
5: H9-N1-C2-C3 167°; N1-C2-C3-C4 171°; C2-C3-C4-F5 -163°; C2-C3-C6-C7 -142°, 0.034